Bond strengths, calculated (isolated molecules, 298.15 K, from a machine-learned potential, ±0.03 eV)

**N#Cc1ccc(CC(C(=O)O)C(F)(F)F)cc1**

{"bond": "C-C", "radicals_formed": "[C]#N + O=C(O)C(Cc1cc[c]cc1)C(F)(F)F", "bond_dissociation_enthalpy_ev": 5.798}
{"bond": "C-F", "radicals_formed": "N#Cc1ccc(CC([C](F)F)C(=O)O)cc1 + [F]", "bond_dissociation_enthalpy_ev": 5.484}
{"bond": "C-H", "radicals_formed": "N#Cc1[c]cc(CC(C(=O)O)C(F)(F)F)cc1 + [H]", "bond_dissociation_enthalpy_ev": 4.970}
{"bond": "C-H", "radicals_formed": "N#Cc1c[c]c(CC(C(=O)O)C(F)(F)F)cc1 + [H]", "bond_dissociation_enthalpy_ev": 4.911}
{"bond": "O-H", "radicals_formed": "N#Cc1ccc(CC(C([O])=O)C(F)(F)F)cc1 + [H]", "bond_dissociation_enthalpy_ev": 4.837}
{"bond": "C-O", "radicals_formed": "N#Cc1ccc(CC([C]=O)C(F)(F)F)cc1 + [OH]", "bond_dissociation_enthalpy_ev": 4.788}
{"bond": "C-C", "radicals_formed": "N#Cc1cc[c]cc1 + [CH2]C(C(=O)O)C(F)(F)F", "bond_dissociation_enthalpy_ev": 4.554}
{"bond": "C-H", "radicals_formed": "N#Cc1ccc(C[C](C(=O)O)C(F)(F)F)cc1 + [H]", "bond_dissociation_enthalpy_ev": 4.168}
{"bond": "C-C", "radicals_formed": "N#Cc1ccc(C[CH]C(F)(F)F)cc1 + O=[C]O", "bond_dissociation_enthalpy_ev": 3.910}
{"bond": "C-C", "radicals_formed": "N#Cc1ccc(C[CH]C(=O)O)cc1 + F[C](F)F", "bond_dissociation_enthalpy_ev": 3.888}
{"bond": "C-H", "radicals_formed": "N#Cc1ccc([CH]C(C(=O)O)C(F)(F)F)cc1 + [H]", "bond_dissociation_enthalpy_ev": 3.883}
{"bond": "C-C", "radicals_formed": "[CH2]c1ccc(C#N)cc1 + O=C(O)[CH]C(F)(F)F", "bond_dissociation_enthalpy_ev": 3.304}

**COC(=O)c1cc(C#N)on1**

{"bond": "C-C", "radicals_formed": "COC(=O)c1c[c]on1 + [C]#N", "bond_dissociation_enthalpy_ev": 5.812}
{"bond": "C-H", "radicals_formed": "COC(=O)c1[c]c(C#N)on1 + [H]", "bond_dissociation_enthalpy_ev": 5.381}
{"bond": "C-C", "radicals_formed": "CO[C]=O + N#Cc1c[c]no1", "bond_dissociation_enthalpy_ev": 4.702}
{"bond": "C-O", "radicals_formed": "C[O] + N#Cc1cc([C]=O)no1", "bond_dissociation_enthalpy_ev": 4.425}
{"bond": "C-H", "radicals_formed": "[CH2]OC(=O)c1cc(C#N)on1 + [H]", "bond_dissociation_enthalpy_ev": 4.335}
{"bond": "C-O", "radicals_formed": "[CH3] + N#Cc1cc(C([O])=O)no1", "bond_dissociation_enthalpy_ev": 3.965}

**CC(=O)OC(C)Cc1ccc(C)cc1**

{"bond": "C-H", "radicals_formed": "CC(=O)OC(C)Cc1[c]cc(C)cc1 + [H]", "bond_dissociation_enthalpy_ev": 4.898}
{"bond": "C-H", "radicals_formed": "CC(=O)OC(C)Cc1c[c]c(C)cc1 + [H]", "bond_dissociation_enthalpy_ev": 4.876}
{"bond": "C-C", "radicals_formed": "[CH2]C(C)OC(C)=O + Cc1cc[c]cc1", "bond_dissociation_enthalpy_ev": 4.543}
{"bond": "C-C", "radicals_formed": "CC(=O)OC(C)Cc1cc[c]cc1 + [CH3]", "bond_dissociation_enthalpy_ev": 4.481}
{"bond": "C-H", "radicals_formed": "[CH2]C(Cc1ccc(C)cc1)OC(C)=O + [H]", "bond_dissociation_enthalpy_ev": 4.466}
{"bond": "C-O", "radicals_formed": "C[C]=O + Cc1ccc(CC(C)[O])cc1", "bond_dissociation_enthalpy_ev": 4.393}
{"bond": "C-H", "radicals_formed": "C[C](Cc1ccc(C)cc1)OC(C)=O + [H]", "bond_dissociation_enthalpy_ev": 4.305}
{"bond": "C-H", "radicals_formed": "[CH2]C(=O)OC(C)Cc1ccc(C)cc1 + [H]", "bond_dissociation_enthalpy_ev": 4.270}
{"bond": "C-C", "radicals_formed": "[CH3] + Cc1ccc(CC(C)O[C]=O)cc1", "bond_dissociation_enthalpy_ev": 4.066}
{"bond": "C-O", "radicals_formed": "CC([O])=O + C[CH]Cc1ccc(C)cc1", "bond_dissociation_enthalpy_ev": 3.961}
{"bond": "C-C", "radicals_formed": "CC(=O)O[CH]Cc1ccc(C)cc1 + [CH3]", "bond_dissociation_enthalpy_ev": 3.949}
{"bond": "C-H", "radicals_formed": "CC(=O)OC(C)[CH]c1ccc(C)cc1 + [H]", "bond_dissociation_enthalpy_ev": 3.891}
{"bond": "C-H", "radicals_formed": "[CH2]c1ccc(CC(C)OC(C)=O)cc1 + [H]", "bond_dissociation_enthalpy_ev": 3.876}
{"bond": "C-C", "radicals_formed": "C[CH]OC(C)=O + [CH2]c1ccc(C)cc1", "bond_dissociation_enthalpy_ev": 3.363}

**C=C(C)C=CCc1ccc(C#N)cc1**

{"bond": "C-C", "radicals_formed": "C=C(C)C=CCc1cc[c]cc1 + [C]#N", "bond_dissociation_enthalpy_ev": 5.826}
{"bond": "C-H", "radicals_formed": "C=C(C)C=CCc1c[c]c(C#N)cc1 + [H]", "bond_dissociation_enthalpy_ev": 4.956}
{"bond": "C-C", "radicals_formed": "C=[C]C + [CH]=CCc1ccc(C#N)cc1", "bond_dissociation_enthalpy_ev": 4.955}
{"bond": "C-H", "radicals_formed": "C=C(C)C=CCc1[c]cc(C#N)cc1 + [H]", "bond_dissociation_enthalpy_ev": 4.925}
{"bond": "C-H", "radicals_formed": "[CH]=C(C)C=CCc1ccc(C#N)cc1 + [H]", "bond_dissociation_enthalpy_ev": 4.888}
{"bond": "C-H", "radicals_formed": "C=C(C)C=[C]Cc1ccc(C#N)cc1 + [H]", "bond_dissociation_enthalpy_ev": 4.713}
{"bond": "C-H", "radicals_formed": "C=C(C)[C]=CCc1ccc(C#N)cc1 + [H]", "bond_dissociation_enthalpy_ev": 4.506}
{"bond": "C-C", "radicals_formed": "C=[C]C=CCc1ccc(C#N)cc1 + [CH3]", "bond_dissociation_enthalpy_ev": 4.002}
{"bond": "C-H", "radicals_formed": "[CH2]C(=C)C=CCc1ccc(C#N)cc1 + [H]", "bond_dissociation_enthalpy_ev": 3.943}
{"bond": "C-C", "radicals_formed": "[CH]=CC(=C)C + [CH2]c1ccc(C#N)cc1", "bond_dissociation_enthalpy_ev": 3.850}
{"bond": "C-C", "radicals_formed": "[CH2]C=CC(=C)C + N#Cc1cc[c]cc1", "bond_dissociation_enthalpy_ev": 3.677}
{"bond": "C-H", "radicals_formed": "C=C(C)C=C[CH]c1ccc(C#N)cc1 + [H]", "bond_dissociation_enthalpy_ev": 3.392}